## Computed bond lengths and angles (isolated molecules, atoms numbered as in the SMILES, hydrogens last)

### C=CO[C@@H](/C=C\c1ccc(OC)cc1)C(C)(C)C

bond,length (Å)
C1=C2,1.334
C2-O3,1.352
O3-C4,1.432
C4-C5,1.504
C5=C6,1.340
C6-C7,1.473
C7:C8,1.402
C8:C9,1.383
C9:C10,1.396
C10-O11,1.358
O11-C12,1.414
C10:C13,1.391
C13:C14,1.393
C4-C15,1.544
C15-C16,1.528
C15-C17,1.527
C15-C18,1.527
C14:C7,1.393

angle,value (degrees)
C1-C2-O3,128.7
C2-O3-C4,117.6
O3-C4-C5,109.0
O3-C4-C15,106.3
C5-C4-C15,113.5
C4-C5-C6,129.4
C5-C6-C7,129.5
C6-C7-C8,124.2
C6-C7-C14,118.4
C8-C7-C14,117.4
C7-C8-C9,121.3
C8-C9-C10,120.3
C9-C10-O11,115.9
C9-C10-C13,119.5

### C[Si](C)(C)c1nc(C#COB(O)[C@@H]2C[C@@H](CO)[C@@H](O)N2)n[nH]1

bond,length (Å)
C1-Si2,1.865
Si2-C3,1.858
Si2-C4,1.857
Si2-C5,1.886
C5:N6,1.332
N6:C7,1.370
C7-C8,1.421
C8#C9,1.204
C9-O10,1.297
O10-B11,1.405
B11-O12,1.344
B11-C13,1.575
C13-C14,1.531
C14-C15,1.549
C15-C16,1.522
C16-O17,1.415
C15-C18,1.541
C18-O19,1.430
C18-N20,1.442
C7:N21,1.324
N21:N22,1.350
N22:C5,1.348
N20-C13,1.477

angle,value (degrees)
C1-Si2-C3,112.3
C1-Si2-C4,112.2
C1-Si2-C5,106.6
C3-Si2-C4,111.2
C3-Si2-C5,107.1
C4-Si2-C5,107.0
Si2-C5-N6,124.3
Si2-C5-N22,128.1
N6-C5-N22,107.5
C5-N6-C7,104.3
N6-C7-C8,121.0
N6-C7-N21,114.1
C8-C7-N21,124.9
C7-C8-C9,166.1

### C[Si](C)(C)c1nc(C#COB(O)[C@@H]2C[C@H](CO)[C@@H](O)N2)n[nH]1

bond,length (Å)
C1-Si2,1.866
Si2-C3,1.856
Si2-C4,1.858
Si2-C5,1.886
C5:N6,1.331
N6:C7,1.367
C7-C8,1.421
C8#C9,1.204
C9-O10,1.295
O10-B11,1.397
B11-O12,1.348
B11-C13,1.575
C13-C14,1.548
C14-C15,1.543
C15-C16,1.524
C16-O17,1.411
C15-C18,1.532
C18-O19,1.411
C18-N20,1.459
C7:N21,1.327
N21:N22,1.348
N22:C5,1.349
N20-C13,1.479

angle,value (degrees)
C1-Si2-C3,112.3
C1-Si2-C4,111.8
C1-Si2-C5,106.1
C3-Si2-C4,111.6
C3-Si2-C5,106.9
C4-Si2-C5,107.7
Si2-C5-N6,125.0
Si2-C5-N22,127.4
N6-C5-N22,107.5
C5-N6-C7,104.3
N6-C7-C8,122.6
N6-C7-N21,114.1
C8-C7-N21,123.4
C7-C8-C9,173.7

### C[Si](C)(C)c1nc(C#COB(O)[C@@H]2C[C@H](CO)[C@H](O)N2)n[nH]1

bond,length (Å)
C1-Si2,1.859
Si2-C3,1.858
Si2-C4,1.868
Si2-C5,1.878
C5:N6,1.330
N6:C7,1.364
C7-C8,1.422
C8#C9,1.203
C9-O10,1.302
O10-B11,1.393
B11-O12,1.342
B11-C13,1.575
C13-C14,1.540
C14-C15,1.526
C15-C16,1.510
C16-O17,1.423
C15-C18,1.523
C18-O19,1.418
C18-N20,1.457
C7:N21,1.330
N21:N22,1.347
N22:C5,1.352
N20-C13,1.494

angle,value (degrees)
C1-Si2-C3,111.4
C1-Si2-C4,111.4
C1-Si2-C5,107.8
C3-Si2-C4,111.6
C3-Si2-C5,107.8
C4-Si2-C5,106.7
Si2-C5-N6,125.0
Si2-C5-N22,126.8
N6-C5-N22,108.2
C5-N6-C7,103.7
N6-C7-C8,124.0
N6-C7-N21,114.6
C8-C7-N21,121.5
C7-C8-C9,177.6